**Calculated heats of reaction (gas phase, 298.15 K, ±3 kJ/mol)**

reaction	ΔH (kJ/mol)	Gibbs energy of reaction (kJ/mol)
C#CCC(CC=O)OC(F)(F)F + CO (methanol) -> C#CCC(CC(O)OC)OC(F)(F)F	-60.1	-7.3
C#CCC(CC=O)OC(F)(F)F + OO (hydrogen peroxide) -> C#CCC(CC(=O)O)OC(F)(F)F + O (water)	-373.2	-368.6
C#CCC(CC=O)OC(F)(F)F + C (methane) -> C#CCC(CC)OC(F)(F)F + C=O (formaldehyde)	34.1	27.2
C#CCC(CC=O)OC(F)(F)F + NO (hydroxylamine) -> C#CCC(CC=NO)OC(F)(F)F + O (water)	-58.0	-52.3
C#CCC(CC=O)OC(F)(F)F + [H][H] (hydrogen) -> C=CCC(CC=O)OC(F)(F)F	-174.1	-138.6
C#CCC(CC=O)OC(F)(F)F + C (methane) -> C#CCCOC(F)(F)F + CCC=O (propanal)	16.7	3.0
C#CCC(CC=O)OC(F)(F)F + ClCl (chlorine) -> C#CCC(Cl)(CC=O)OC(F)(F)F + Cl (hydrogen chloride)	-105.7	-102.3
C#CCC(CC=O)OC(F)(F)F + CN (methylamine) -> C#CCC(CC=NC)OC(F)(F)F + O (water)	-28.6	-23.5
CSC1CCCN1C + ClCl (chlorine) -> CSC1CC(Cl)CN1C + Cl (hydrogen chloride)	-126.8	-123.3
CSC1CCCN1C + ClCl (chlorine) -> CSC1C(Cl)CCN1C + Cl (hydrogen chloride)	-125.7	-122.3
CSC1CCCN1C + OO (hydrogen peroxide) -> CN1CCCC1S(C)=O + O (water)	-217.8	-209.9